Reaction energies (computed, gas phase, 298.15 K, ±0.8 kcal/mol)

reaction	type	heat of reaction (kcal/mol)
C=CC(C#CC)CC(C#CC)C(C)Cl ⇌ C=CC(C#CC)CC(C#CC)C=C + Cl (hydrogen chloride)	reverse of the addition of hydrogen chloride to the C=C bond	17.7
C=CC (propene) + C=CC(C#CC)CCC#CC ⇌ C=CC(C#CC)CC(C#CC)C=C + C (methane)	reverse of the exchange of groups with methane	-3.4
C=CC(C#CC)CC(C#CC)C1CC=CCC1 ⇌ C=CC(C#CC)CC(C#CC)C=C + C=CC=C (1,3-butadiene)	reverse of the Diels-Alder reaction with 1,3-butadiene	39.3
C=CC(C#CC)CC(C#CC)C(C)O ⇌ C=CC(C#CC)CC(C#CC)C=C + O (water)	reverse of the addition of water to the C=C bond	13.4
C=CC(C#CC)CC(C=C)C=CC ⇌ C=CC(C#CC)CC(C#CC)C=C + [H][H] (hydrogen)	reverse of the hydrogenation of the C#C bond to C=C	38.0
C=CC(C#CC)CC(C#CC)CC ⇌ C=CC(C#CC)CC(C#CC)C=C + [H][H] (hydrogen)	reverse of the hydrogenation of the C=C bond	30.4
C=CC(C#CC)C(Cl)C(C#CC)C=C + Cl (hydrogen chloride) ⇌ C=CC(C#CC)CC(C#CC)C=C + ClCl (chlorine)	reverse of the chlorination of a saturated carbon	27.1
C=CCCC(C#CC)C=C + CC#CC ⇌ C=CC(C#CC)CC(C#CC)C=C + C (methane)	reverse of the exchange of groups with methane	-3.9
C=C(C)C (isobutene) + C=CCCC(C#CC)C=C ⇌ C=CC(C#CC)CC(C=C)C(=C)C + C (methane)	reverse of the exchange of groups with methane	-3.6
C=CC(C#CC)CC(C=C)C1(C)CC=CCC1 ⇌ C=CC(C#CC)CC(C=C)C(=C)C + C=CC=C (1,3-butadiene)	reverse of the Diels-Alder reaction with 1,3-butadiene	36.6
C=CC(C#CC)CC(C=C)C=C + CC (ethane) ⇌ C=CC(C#CC)CC(C=C)C(=C)C + C (methane)	reverse of the exchange of groups with methane	-6.0
C=CC(C#CC)CC(CCCl)C(=C)C ⇌ C=CC(C#CC)CC(C=C)C(=C)C + Cl (hydrogen chloride)	reverse of the addition of hydrogen chloride to the C=C bond	14.7
C=CC(CC(C#CC)CCO)C(=C)C ⇌ C=CC(C#CC)CC(C=C)C(=C)C + O (water)	reverse of the addition of water to the C=C bond	8.8
C=CC(C#CC)CC(C=C)C(C)C ⇌ C=CC(C#CC)CC(C=C)C(=C)C + [H][H] (hydrogen)	reverse of the hydrogenation of the C=C bond	27.5
C=CC(C#CC)CC(CCBr)C(=C)C ⇌ C=CC(C#CC)CC(C=C)C(=C)C + Br (hydrogen bromide)	reverse of the addition of hydrogen bromide to the C=C bond	17.4
C=CC(CC(C#CC)C(Br)CBr)C(=C)C ⇌ C=CC(C#CC)CC(C=C)C(=C)C + BrBr (bromine)	reverse of the addition of bromine to the C=C bond	28.1
C=CC(C#CC)CC(C(=O)OC)C(Br)CBr ⇌ C=CC(C#CC)CC(C=C)C(=O)OC + BrBr (bromine)	reverse of the addition of bromine to the C=C bond	27.8
C=CC(C#CC)CC(C(=O)OC)C(C)Br ⇌ C=CC(C#CC)CC(C=C)C(=O)OC + Br (hydrogen bromide)	reverse of the addition of hydrogen bromide to the C=C bond	18.8
C=CC(C#CC)CC(CCO)C(=O)OC ⇌ C=CC(C#CC)CC(C=C)C(=O)OC + O (water)	reverse of the addition of water to the C=C bond	9.1
C=CC(C#CC)CC(Cl)(C=C)C(=O)OC + Cl (hydrogen chloride) ⇌ C=CC(C#CC)CC(C=C)C(=O)OC + ClCl (chlorine)	reverse of the chlorination of a saturated carbon	25.0
C=CC(CC(C#CC)C(C)Br)C(=O)OC ⇌ C=CC(C#CC)CC(C=C)C(=O)OC + Br (hydrogen bromide)	reverse of the addition of hydrogen bromide to the C=C bond	19.0
C=C (ethylene) + C=CC(C#CC)CC(C)C(=O)OC ⇌ C=CC(C#CC)CC(C=C)C(=O)OC + C (methane)	reverse of the exchange of groups with methane	-5.3
C=CC (propene) + C=CC(C#CC)CCC(=O)OC ⇌ C=CC(C#CC)CC(C=C)C(=O)OC + C (methane)	reverse of the exchange of groups with methane	-2.8
C=CC(CC(C#CC)C(Br)CBr)C(=O)OC ⇌ C=CC(C#CC)CC(C=C)C(=O)OC + BrBr (bromine)	reverse of the addition of bromine to the C=C bond	28.1